Calculated acidities of C=CCC(O)=NO (isolated molecules, 298.15 K, from a machine-learned potential, ±0.019 eV):

ion formed	atom	deprotonation enthalpy (eV)
C=CCC([O-])=NO	O	14.753